Calculated enthalpies of isomers of C5H3ClO3 (isolated molecules, 298.15 K, ±0.018 eV)

| isomer | enthalpy above the lowest of these (eV) |
| --- | --- |
| O=C1C=C(CCl)C(=O)O1 | 0.000 |
| O=C(O)c1cocc1Cl | 0.429 |
| O=C(O)c1ccc(Cl)o1 | 0.359 |